## Calculated geometry (gas phase, Å, at the energy minimum)

31
C11H16NO2P
H -2.717 2.996 0.998
C -1.419 0.101 -1.223
C 2.066 -2.327 -1.678
H -2.263 -1.004 0.419
H -2.864 0.633 0.275
C -1.923 3.064 1.741
C 1.079 -0.169 -1.440
C -0.958 0.467 1.279
O 4.349 -2.607 -1.828
H 1.521 1.728 2.519
C -0.305 -2.133 -1.531
H 0.070 1.924 3.523
H 1.174 0.905 -1.348
H -2.201 -0.232 -1.908
H -1.388 0.316 2.273
N 3.261 -3.165 -1.814
H 3.206 -0.522 -1.592
H -1.709 4.120 1.900
H -1.186 1.137 -1.474
H -0.060 -0.154 1.221
H -2.275 2.628 2.679
O 3.099 -4.374 -1.905
H -1.285 -2.591 -1.521
H 0.894 3.342 2.845
C 2.218 -0.954 -1.571
C -0.192 -0.745 -1.416
H 0.748 -4.007 -1.755
C -1.959 0.025 0.211
C 0.609 2.308 2.655
P -0.408 2.223 1.130
C 0.819 -2.935 -1.662

Structure: CP(C)CCCc1ccc([N+](=O)[O-])cc1